Conformers (calculated, isolated molecules, atoms numbered as in the SMILES, hydrogens last, ±0.4 kJ/mol):

CN(CS)C(=O)CS

| conformer | shape | relative energy (kJ/mol) |
| --- | --- | --- |
| 1 | C1-N2-C3-S4 -80°; N2-C3-S4-H14 -72°; C1-N2-C5-O6 162°; N2-C5-C7-S8 84°; C5-C7-S8-H17 57° | 0.0 |
| 2 | C1-N2-C3-S4 82°; N2-C3-S4-H14 73°; C1-N2-C5-O6 -168°; N2-C5-C7-S8 76°; C5-C7-S8-H17 55° | 1.8 |
| 3 | C1-N2-C3-S4 74°; N2-C3-S4-H14 -80°; C1-N2-C5-O6 -165°; N2-C5-C7-S8 -82°; C5-C7-S8-H17 -56° | 6.6 |
| 4 | C1-N2-C3-S4 85°; N2-C3-S4-H14 -68°; C1-N2-C5-O6 8°; N2-C5-C7-S8 -76°; C5-C7-S8-H17 -53° | 6.7 |
| 5 | C1-N2-C3-S4 80°; N2-C3-S4-H14 73°; C1-N2-C5-O6 -162°; N2-C5-C7-S8 66°; C5-C7-S8-H17 172° | 7.2 |

C[S@@](=O)/C=C/C=C/C=C/Br

| conformer | shape | relative energy (kJ/mol) |
| --- | --- | --- |
| 1 | C1-S2-C4-C5 -119°; C4-C5-C6-C7 -180°; C6-C7-C8-C9 180° | 0.0 |
| 2 | C1-S2-C4-C5 121°; C4-C5-C6-C7 179°; C6-C7-C8-C9 179° | 7.1 |
| 3 | C1-S2-C4-C5 -119°; C4-C5-C6-C7 23°; C6-C7-C8-C9 180° | 12.6 |
| 4 | C1-S2-C4-C5 -118°; C4-C5-C6-C7 -24°; C6-C7-C8-C9 180° | 13.1 |
| 5 | C1-S2-C4-C5 -118°; C4-C5-C6-C7 -179°; C6-C7-C8-C9 31° | 13.1 |

C[S@@](=O)/C=C/C=C/C=C\Br

| conformer | shape | relative energy (kJ/mol) |
| --- | --- | --- |
| 1 | C1-S2-C4-C5 -118°; C4-C5-C6-C7 -179°; C6-C7-C8-C9 180° | 0.0 |
| 2 | C1-S2-C4-C5 119°; C4-C5-C6-C7 179°; C6-C7-C8-C9 -180° | 6.3 |
| 3 | C1-S2-C4-C5 -119°; C4-C5-C6-C7 19°; C6-C7-C8-C9 179° | 11.1 |
| 4 | C1-S2-C4-C5 -119°; C4-C5-C6-C7 -180°; C6-C7-C8-C9 -22° | 15.6 |
| 5 | C1-S2-C4-C5 118°; C4-C5-C6-C7 19°; C6-C7-C8-C9 179° | 18.2 |

C[S@@](=O)/C=C/C=C\C=C/Br

| conformer | shape | relative energy (kJ/mol) |
| --- | --- | --- |
| 1 | C1-S2-C4-C5 -119°; C4-C5-C6-C7 -179°; C6-C7-C8-C9 -179° | 0.0 |
| 2 | C1-S2-C4-C5 120°; C4-C5-C6-C7 178°; C6-C7-C8-C9 -178° | 8.7 |
| 3 | C1-S2-C4-C5 -118°; C4-C5-C6-C7 41°; C6-C7-C8-C9 -172° | 13.0 |
| 4 | C1-S2-C4-C5 -114°; C4-C5-C6-C7 -172°; C6-C7-C8-C9 57° | 17.3 |

NC[C@@H]1COC(=O)[C@@H]1CF

| conformer | shape | relative energy (kJ/mol) |
| --- | --- | --- |
| 1 | H11-N1-C2-C3 -73°; N1-C2-C3-C4 -65°; C6-C8-C9-F10 -180° | 0.0 |
| 2 | H11-N1-C2-C3 65°; N1-C2-C3-C4 -180°; C6-C8-C9-F10 -59° | 0.4 |
| 3 | H11-N1-C2-C3 173°; N1-C2-C3-C4 -60°; C6-C8-C9-F10 -60° | 3.7 |
| 4 | H11-N1-C2-C3 168°; N1-C2-C3-C4 -64°; C6-C8-C9-F10 -59° | 6.1 |
| 5 | H11-N1-C2-C3 -56°; N1-C2-C3-C4 53°; C6-C8-C9-F10 177° | 6.8 |

CC(C)(C)CC(=S)CCl

| conformer | shape | relative energy (kJ/mol) |
| --- | --- | --- |
| 1 | C1-C2-C5-C6 -174°; C2-C5-C6-S7 -85°; C5-C6-C8-Cl9 65° | 0.0 |
| 2 | C1-C2-C5-C6 72°; C2-C5-C6-S7 -63°; C5-C6-C8-Cl9 -55° | 6.9 |
| 3 | C1-C2-C5-C6 72°; C2-C5-C6-S7 105°; C5-C6-C8-Cl9 112° | 9.3 |